Torsional profiles (computed, isolated molecules, the rest relaxed at each angle, atoms numbered as in the SMILES, hydrogens last, machine-learned potential, ±0.4 kJ/mol):

NC(=O)CCl

| N1-C2-C4-Cl5 angle (degrees) | torsional energy (kJ/mol) |
| --- | --- |
| 0 | 0.0 |
| 60 | 7.2 |
| 120 | 17.5 |
| 180 | 18.4 |
| 240 | 17.5 |
| 300 | 7.2 |

C=C(C)C1=NOCC1

| C1-C2-C4-N5 angle (degrees) | torsional energy (kJ/mol) |
| --- | --- |
| 0 | 17.7 |
| 60 | 20.0 |
| 120 | 21.9 |
| 180 | 0.0 |
| 240 | 21.9 |
| 300 | 20.0 |